**Bonds broken and formed, calculated (isolated molecules, 298.15 K, bond dissociation enthalpies in kcal/mol, ±0.5 kcal/mol)**

CCC1=CC2CCC1C2 + CCl → CCCC1=CC2CCC1C2 + Cl: ΔH -7.4 kcal/mol
  broken: C-H in CCC1=CC2CCC1C2 101.9, C-Cl in CCl 83.6
  formed: C-C in CCCC1=CC2CCC1C2 89.9, H-Cl in Cl 103.0